# Isomers (computed, gas phase, 298.15 K, machine-learned potential, ±1.3 kJ/mol)

## C16H26OS3

| isomer | ΔH relative to the lowest isomer listed (kJ/mol) |
| --- | --- |
| C1CC[C@@H]2[C@@H]3CCC[C@@H]3[C@@]2(S[C@@H]2CCSCOC2)SC1 | 0.0 |
| C1CC[C@@H]2[C@@H]3CCC[C@@H]3[C@@]2(S[C@H]2CCSCOC2)SC1 | 0.6 |
| C1CC[C@@H]2[C@@H]3CCC[C@H]3[C@]2(S[C@@H]2CCSCOC2)SC1 | 59.6 |
| C1CC[C@@H]2[C@@H]3CCC[C@H]3[C@]2(S[C@H]2CCSCOC2)SC1 | 65.6 |

## C4H5FO3

| isomer | ΔH relative to the lowest isomer listed (kJ/mol) |
| --- | --- |
| O=C(O)CCC(=O)F | 0.0 |
| CC(=O)OCC(=O)F | 49.9 |
| O=C(O)CC(=O)CF | 83.1 |
| CC(=O)OC(=O)CF | 87.6 |
| O=C(O)/C=C/[C@@H](O)F | 101.0 |
| O=CC[C@@H](F)C(=O)O | 101.8 |
| O=C[C@@H](CF)C(=O)O | 108.1 |
| O=C(/C=C\O)OCF | 111.4 |
| O=C1OC[C@@H](F)[C@@H]1O | 117.8 |
| O=CCC(=O)OCF | 127.0 |
| O=CCOC(=O)CF | 157.4 |
| COCC(=O)C(=O)F | 187.1 |

## C12H19F3N2S

| isomer | ΔH relative to the lowest isomer listed (kJ/mol) |
| --- | --- |
| CSC[C@@H](C)C[C@@](C)(CC(F)(F)F)n1ccnc1 | 0.0 |
| CSC[C@@H](C)C[C@](C)(CC(F)(F)F)n1ccnc1 | 6.4 |